Calculated geometry of O=[N+]([O-])[C@@H]1N[C@H](O)C[C@@H](NO)C[C@@H]1OC(F)(F)F, C7H12F3N3O5 (gas phase, Å, at the energy minimum):

30
C7H12F3N3O5
C 2.620 1.627 1.496
O 1.550 1.728 0.695
N 1.037 0.982 -1.885
H 1.072 -0.202 1.305
N 0.403 -1.294 -1.065
C 1.113 -0.095 -0.790
H -1.606 -1.569 3.294
C -1.709 -0.197 0.686
C -0.986 -1.409 -1.514
C -2.006 -0.548 -0.766
O -1.003 -1.061 2.747
O 2.089 1.391 -2.332
H -2.952 -1.085 -0.821
H 0.961 -1.904 -1.646
H -1.222 -2.459 -1.350
H -0.557 -1.825 1.015
N -1.402 -1.427 1.414
H 2.174 -0.325 -0.776
C -0.677 0.925 0.825
O -0.075 1.362 -2.238
F 3.269 2.772 1.472
H -2.634 0.190 1.116
F 3.459 0.654 1.109
C 0.758 0.530 0.559
H -0.697 1.303 1.845
F 2.284 1.353 2.759
H -1.055 -0.302 -3.096
H -2.134 0.385 -1.311
H -0.954 1.745 0.161
O -1.124 -1.244 -2.907

Rotational constants (GHz): 0.579, 0.349, 0.252